Conformers (calculated, isolated molecules, atoms numbered as in the SMILES, hydrogens last, ±0.4 kJ/mol)

CCO[C@H]1C[C@@](C(N)N)([N+](=O)[O-])[C@@H]1C

conformer	shape	relative energy (kJ/mol)
1	C1-C2-O3-C4 178°; C2-O3-C4-C5 76°; C5-C6-C7-N8 -44°; C6-C7-N8-H24 80°; C6-C7-N9-H26 73°	0.0
2	C1-C2-O3-C4 -173°; C2-O3-C4-C5 -176°; C5-C6-C7-N8 177°; C6-C7-N8-H24 60°; C6-C7-N9-H26 -65°	2.8
3	C1-C2-O3-C4 77°; C2-O3-C4-C5 73°; C5-C6-C7-N8 52°; C6-C7-N8-H24 56°; C6-C7-N9-H26 -68°; hydrogen bond N8-H···O11 2.26 Å	3.8
4	C1-C2-O3-C4 177°; C2-O3-C4-C5 -175°; C5-C6-C7-N8 62°; C6-C7-N8-H24 55°; C6-C7-N9-H26 -51°; hydrogen bond N9-H···O11 2.28 Å	6.7
5	C1-C2-O3-C4 -175°; C2-O3-C4-C5 -180°; C5-C6-C7-N8 -180°; C6-C7-N8-H24 -71°; C6-C7-N9-H26 -80°	7.1

CCO[C@H]1C[C@](C)(S(=O)(=O)CB(O)O)NC[C@H]1F

conformer	shape	relative energy (kJ/mol)
1	C1-C2-O3-C4 83°; C2-O3-C4-C5 88°; C5-C6-S8-O9 -76°; C6-S8-C11-B12 69°; S8-C11-B12-O13 145°; O3 on C4 equatorial; C7 on C6 equatorial; S8 on C6 axial; F18 on C17 axial; hydrogen bond O14-H···N15 1.76 Å	0.0
2	C1-C2-O3-C4 -178°; C2-O3-C4-C5 83°; C5-C6-S8-O9 57°; C6-S8-C11-B12 -83°; S8-C11-B12-O13 154°; O3 on C4 axial; C7 on C6 axial; S8 on C6 equatorial; F18 on C17 equatorial; hydrogen bond O14-H···O9 1.90 Å; hydrogen bond N15-H···O10 2.29 Å	5.0
3	C1-C2-O3-C4 -82°; C2-O3-C4-C5 141°; C5-C6-S8-O9 59°; C6-S8-C11-B12 -160°; S8-C11-B12-O13 -151°; O3 on C4 axial; C7 on C6 axial; S8 on C6 equatorial; F18 on C17 equatorial; hydrogen bond O14-H···O10 1.91 Å	5.4
4	C1-C2-O3-C4 -179°; C2-O3-C4-C5 146°; C5-C6-S8-O9 -170°; C6-S8-C11-B12 80°; S8-C11-B12-O13 -152°; O3 on C4 axial; C7 on C6 axial; S8 on C6 equatorial; F18 on C17 equatorial; hydrogen bond O14-H···O9 1.90 Å	13.2
5	C1-C2-O3-C4 178°; C2-O3-C4-C5 81°; C5-C6-S8-O9 -174°; C6-S8-C11-B12 -160°; S8-C11-B12-O13 -151°; O3 on C4 axial; C7 on C6 axial; S8 on C6 equatorial; F18 on C17 equatorial; hydrogen bond O14-H···O9 1.91 Å	17.8

CCO[C@H]1C[C@@](C)(S(=O)(=O)CB(O)O)NC[C@H]1F

conformer	shape	relative energy (kJ/mol)
1	C1-C2-O3-C4 -173°; C2-O3-C4-C5 150°; C5-C6-S8-O9 -153°; C6-S8-C11-B12 73°; S8-C11-B12-O13 -147°; hydrogen bond O14-H···O9 1.90 Å	0.0
2	C1-C2-O3-C4 177°; C2-O3-C4-C5 76°; C5-C6-S8-O9 69°; C6-S8-C11-B12 174°; S8-C11-B12-O13 145°; O3 on C4 equatorial; C7 on C6 axial; S8 on C6 equatorial; F18 on C17 axial; hydrogen bond O14-H···O10 2.01 Å	5.8
3	C1-C2-O3-C4 83°; C2-O3-C4-C5 85°; C5-C6-S8-O9 -38°; C6-S8-C11-B12 -73°; S8-C11-B12-O13 -37°; O3 on C4 equatorial; C7 on C6 axial; S8 on C6 equatorial; F18 on C17 axial; hydrogen bond O13-H···O9 1.96 Å	14.3
4	C1-C2-O3-C4 -83°; C2-O3-C4-C5 156°; C5-C6-S8-O9 43°; C6-S8-C11-B12 75°; S8-C11-B12-O13 -144°; O3 on C4 equatorial; C7 on C6 axial; S8 on C6 equatorial; F18 on C17 axial; hydrogen bond O14-H···O9 1.94 Å	16.0